## Geometry and vibrations of CC(=O)O[C@@H](CC(F)(F)F)C(=O)O, C6H7F3O4, calculated (gas phase, Å, at the energy minimum)

Vibrational wavenumbers, cm⁻¹: 24, 35, 60, 78, 87, 108, 130, 184, 209, 281, 312, 353, 377, 444, 513, 541, 545, 593, 598, 632, 657, 709, 745, 854, 865, 944, 962, 1012, 1072, 1074, 1138, 1166, 1186, 1203, 1266, 1283, 1307, 1325, 1363, 1408, 1422, 1439, 1477, 1481, 1487, 1815, 1843, 3068, 3086, 3102, 3144, 3148, 3186, 3773
Zero-point energy: 365.5 kJ/mol
Entropy at 298.15 K (vibrations below 60 cm^-1 counted as 60): 485.5 J/(mol K)
Rotational constants (GHz): 1.056, 0.563, 0.429

20
CC(=O)O[C@@H](CC(F)(F)F)C(=O)O
C -0.49 2.83 -1.20
C -0.19 1.89 -0.08
O -0.00 2.18 1.07
O -0.15 0.61 -0.53
C 0.22 -0.34 0.46
C -0.01 -1.73 -0.13
C -1.46 -2.11 -0.22
F -2.15 -1.34 -1.06
F -2.06 -2.03 0.98
F -1.58 -3.37 -0.64
C 1.68 -0.16 0.82
O 2.48 0.48 0.20
O 1.98 -0.87 1.92
H -1.41 2.53 -1.70
H 0.31 2.78 -1.93
H -0.59 3.84 -0.81
H -0.37 -0.20 1.36
H 0.43 -1.79 -1.12
H 0.47 -2.47 0.51
H 2.92 -0.73 2.10